**Calculated bonds broken and formed (isolated molecules, 298.15 K, bond dissociation enthalpies in kcal/mol, from a machine-learned potential, ±0.5 kcal/mol)**

C=CCC#CCC(=O)O + [H][H] → CC#CCC(=O)O + C=C: ΔH -7.7 kcal/mol
  broken: C-C in C=CCC#CCC(=O)O 90.2, H-H in [H][H] 104.1
  formed: C-H in CC#CCC(=O)O 91.5, C-H in C=C 110.5

O=C(O)CC(F)(F)F + N → NCC(=O)O + FC(F)F: ΔH 11.2 kcal/mol
  broken: C-C in O=C(O)CC(F)(F)F 93.0, N-H in N 107.2
  formed: C-N in NCC(=O)O 82.4, C-H in FC(F)F 106.6

CC(=O)OCC(C)CF + O → OCF + CCCOC(C)=O: ΔH 7.4 kcal/mol
  broken: C-C in CC(=O)OCC(C)CF 91.4, O-H in O 118.6
  formed: C-O in OCF 103.1, C-H in CCCOC(C)=O 99.5